# Computed reaction thermochemistry (isolated molecules, 298.15 K, machine-learned potential, ±2 kJ/mol)

reaction: reaction enthalpy (kJ/mol) | Gibbs energy of reaction (kJ/mol)
- CC(=N)CF + methane (C) ⇌ ethane (CC) + N=CCF: 37.8 | 35.8
- CC(=N)CF + methane (C) ⇌ CC=N + CCF: 26.5 | 18.9
- O=CCCS + chlorine (ClCl) ⇌ O=CC(Cl)CS + hydrogen chloride (Cl): -116.3 | -114.3
- O=CCCS + methanol (CO) ⇌ COC(O)CCS: -50.9 | 3.2
- CNc1nnc(NO)s1 + chlorine (ClCl) ⇌ ONc1nnc(NCCl)s1 + hydrogen chloride (Cl): -126.6 | -123.5
- C=CCNC=CF + methane (C) ⇌ propene (C=CC) + CNC=CF: 16.9 | 7.2
- C=CCNC=CF + methane (C) ⇌ ethylene (C=C) + CCNC=CF: 19.8 | 14.4
- C#CCC(C)(C)SC + hydrogen ([H][H]) ⇌ C=CCC(C)(C)SC: -166.2 | -129.2
- C#CCC(C)(C)SC + methane (C) ⇌ acetylene (C#C) + CCC(C)(C)SC: 32.3 | 32.5
- NC(=S)CC(=O)O + methane (C) ⇌ propionic acid (CCC(=O)O) + NC=S: 29.4 | 18.9
- C=CC=NN + methane (C) ⇌ propene (C=CC) + C=NN: 42.3 | 34.2
- C=CC=NN + hydrogen ([H][H]) ⇌ C=CCNN: -45.4 | -10.9